**Electron affinities of radicals, calculated (isolated molecules, 298.15 K, ±2 kJ/mol)**

| radical | anion | electron affinity (kJ/mol) |
| --- | --- | --- |
| C=C(C)CC[CH]C(N)=O | C=C(C)CC[CH-]C(N)=O | 151 |
| C=C(C)CCCc1ccc([NH])cc1 | C=C(C)CCCc1ccc([NH-])cc1 | 155 |
| C=C(C)CCCC([NH])=O | C=C(C)CCCC([NH-])=O | 275 |